Calculated bonds broken and formed (isolated molecules, 298.15 K, bond dissociation enthalpies in kcal/mol, machine-learned potential, ±0.6 kcal/mol)

FC(F)C1(C(F)(F)F)CCNCC1 + ammonia, N -> NC(F)(F)F + FC(F)C1CCNCC1: ΔH -3.6 kcal/mol
  broken: C-C in FC(F)C1(C(F)(F)F)CCNCC1 92.6, N-H in ammonia, N 107.2
  formed: C-N in NC(F)(F)F 104.3, C-H in FC(F)C1CCNCC1 99.1

O=C(C=CCCl)CCc1ccccc1 + hydrogen sulfide, S -> O=C(S)CCc1ccccc1 + C=CCCl: ΔH 1.4 kcal/mol
  broken: C-C in O=C(C=CCCl)CCc1ccccc1 96.6, S-H in hydrogen sulfide, S 90.9
  formed: C-S in O=C(S)CCc1ccccc1 74.5, C-H in C=CCCl 111.6